Conformers, calculated (gas phase, atoms numbered as in the SMILES, hydrogens last, machine-learned potential, ±0.4 kJ/mol):

**O[C@H](CC(F)(F)F)[C@@H](O)CF**

conformer	shape	energy above the lowest (kJ/mol)
1	H12-O1-C2-C3 -57°; O1-C2-C3-C4 74°; C2-C3-C4-F5 63°; O1-C2-C8-O9 -178°; C2-C8-O9-H17 171°	0.0
2	H12-O1-C2-C3 -60°; O1-C2-C3-C4 77°; C2-C3-C4-F5 -176°; O1-C2-C8-O9 179°; C2-C8-O9-H17 79°	0.3
3	H12-O1-C2-C3 174°; O1-C2-C3-C4 177°; C2-C3-C4-F5 71°; O1-C2-C8-O9 -57°; C2-C8-O9-H17 170°; hydrogen bond O1-H···O9 2.19 Å	3.0
4	H12-O1-C2-C3 -54°; O1-C2-C3-C4 71°; C2-C3-C4-F5 -59°; O1-C2-C8-O9 60°; C2-C8-O9-H17 -54°	5.2
5	H12-O1-C2-C3 176°; O1-C2-C3-C4 78°; C2-C3-C4-F5 -63°; O1-C2-C8-O9 -59°; C2-C8-O9-H17 169°	6.2

**O[C@H](CCF)[C@@H](O)CF**

conformer	shape	energy above the lowest (kJ/mol)
1	H10-O1-C2-C3 -44°; O1-C2-C3-C4 73°; C2-C3-C4-F5 -60°; O1-C2-C6-O7 -176°; C2-C6-O7-H17 171°	0.0
2	H10-O1-C2-C3 -46°; O1-C2-C3-C4 74°; C2-C3-C4-F5 -60°; O1-C2-C6-O7 -180°; C2-C6-O7-H17 80°	1.4
3	H10-O1-C2-C3 45°; O1-C2-C3-C4 -74°; C2-C3-C4-F5 56°; O1-C2-C6-O7 176°; C2-C6-O7-H17 169°	2.3
4	H10-O1-C2-C3 173°; O1-C2-C3-C4 175°; C2-C3-C4-F5 73°; O1-C2-C6-O7 -56°; C2-C6-O7-H17 170°; hydrogen bond O1-H···O7 2.18 Å	3.3
5	H10-O1-C2-C3 79°; O1-C2-C3-C4 61°; C2-C3-C4-F5 66°; O1-C2-C6-O7 61°; C2-C6-O7-H17 -174°; hydrogen bond O1-H···O7 2.24 Å	5.4